## Bond dissociation enthalpies, calculated (gas phase, 298.15 K, ±0.6 kcal/mol)

### C=CC(SC=CC)B(O)O

bond	radicals formed	bond dissociation enthalpy (kcal/mol)
C-C	vinyl radical, [CH]=C + CC=CS[CH]B(O)O	86.0
C-S	C=C[CH]B(O)O + CC=C[S]	48.8
C-S	C=CC([S])B(O)O + [CH]=CC	85.8
C-C	[CH]=CSC(C=C)B(O)O + methyl radical, [CH3]	101.8
C-B	C=C[CH]SC=CC + O[B]O	85.2
B-O	C=CC([B]O)SC=CC + hydroxyl radical, [OH]	150.7
C-H	[CH]=CC(SC=CC)B(O)O + hydrogen atom, [H]	111.3
C-H	C=[C]C(SC=CC)B(O)O + hydrogen atom, [H]	107.4
C-H	C=C[C](SC=CC)B(O)O + hydrogen atom, [H]	77.4
C-H	C=CC(S[C]=CC)B(O)O + hydrogen atom, [H]	103.6
C-H	C=CC(SC=[C]C)B(O)O + hydrogen atom, [H]	108.0
C-H	[CH2]C=CSC(C=C)B(O)O + hydrogen atom, [H]	85.0
O-H	C=CC(SC=CC)B([O])O + hydrogen atom, [H]	113.4

### C=CC(SC=CC1CC1)c1ccc(F)cc1

bond	radicals formed	bond dissociation enthalpy (kcal/mol)
C-C	vinyl radical, [CH]=C + Fc1ccc([CH]SC=CC2CC2)cc1	84.1
C-S	C=C[CH]c1ccc(F)cc1 + [S]C=CC1CC1	44.9
C-S	C=CC([S])c1ccc(F)cc1 + [CH]=CC1CC1	87.6
C-C	[CH]=CSC(C=C)c1ccc(F)cc1 + [CH]1CC1	111.4
C-C	C=C[CH]SC=CC1CC1 + Fc1cc[c]cc1	85.3
C-F	C=CC(SC=CC1CC1)c1cc[c]cc1 + fluorine atom, [F]	126.6
C-H	[CH]=CC(SC=CC1CC1)c1ccc(F)cc1 + hydrogen atom, [H]	111.8
C-H	C=[C]C(SC=CC1CC1)c1ccc(F)cc1 + hydrogen atom, [H]	108.3
C-H	C=C[C](SC=CC1CC1)c1ccc(F)cc1 + hydrogen atom, [H]	77.3
C-H	C=CC(S[C]=CC1CC1)c1ccc(F)cc1 + hydrogen atom, [H]	103.8
C-H	C=CC(SC=[C]C1CC1)c1ccc(F)cc1 + hydrogen atom, [H]	107.3
C-H	C=CC(SC=C[C]1CC1)c1ccc(F)cc1 + hydrogen atom, [H]	92.9
C-H	C=CC(SC=CC1[CH]C1)c1ccc(F)cc1 + hydrogen atom, [H]	109.2
C-H	C=CC(SC=CC1CC1)c1[c]cc(F)cc1 + hydrogen atom, [H]	113.2
C-H	C=CC(SC=CC1CC1)c1c[c]c(F)cc1 + hydrogen atom, [H]	115.2

### C=CC(SC=CC1CCC1)C(C)C

bond	radicals formed	bond dissociation enthalpy (kcal/mol)
C-C	vinyl radical, [CH]=C + CC(C)[CH]SC=CC1CCC1	94.2
C-S	C=C[CH]C(C)C + [S]C=CC1CCC1	52.3
C-S	C=CC([S])C(C)C + [CH]=CC1CCC1	86.5
C-C	[CH]=CSC(C=C)C(C)C + [CH]1CCC1	102.5
C-C	C=C[CH]SC=CC1CCC1 + isopropyl radical, C[CH]C	70.2
C-C	C=CC([CH]C)SC=CC1CCC1 + methyl radical, [CH3]	87.3
C-H	[CH]=CC(SC=CC1CCC1)C(C)C + hydrogen atom, [H]	111.3
C-H	C=[C]C(SC=CC1CCC1)C(C)C + hydrogen atom, [H]	107.1
C-H	C=C[C](SC=CC1CCC1)C(C)C + hydrogen atom, [H]	82.5
C-H	C=CC(S[C]=CC1CCC1)C(C)C + hydrogen atom, [H]	103.9
C-H	C=CC(SC=[C]C1CCC1)C(C)C + hydrogen atom, [H]	107.7
C-H	C=CC(SC=C[C]1CCC1)C(C)C + hydrogen atom, [H]	82.7
C-H	C=CC(SC=CC1[CH]CC1)C(C)C + hydrogen atom, [H]	100.6
C-H	C=CC(SC=CC1C[CH]C1)C(C)C + hydrogen atom, [H]	100.5
C-H	C=CC(SC=CC1CCC1)[C](C)C + hydrogen atom, [H]	96.1
C-H	[CH2]C(C)C(C=C)SC=CC1CCC1 + hydrogen atom, [H]	101.7

### C=CC(SC=CCC(=O)O)C(=C)C

bond	radicals formed	bond dissociation enthalpy (kcal/mol)
C-C	vinyl radical, [CH]=C + C=C(C)[CH]SC=CCC(=O)O	83.4
C-S	C=C[CH]C(=C)C + O=C(O)CC=C[S]	44.0
C-S	C=CC([S])C(=C)C + [CH]=CCC(=O)O	87.6
C-C	[CH]=CSC(C=C)C(=C)C + [CH2]C(=O)O	97.8
C-C	[CH2]C=CSC(C=C)C(=C)C + O=[C]O	75.7
C-O	C=CC(SC=CC[C]=O)C(=C)C + hydroxyl radical, [OH]	109.5
C-C	C=C[CH]SC=CCC(=O)O + C=[C]C	80.0
C-C	C=[C]C(C=C)SC=CCC(=O)O + methyl radical, [CH3]	99.0
C-H	[CH]=CC(SC=CCC(=O)O)C(=C)C + hydrogen atom, [H]	111.7
C-H	C=[C]C(SC=CCC(=O)O)C(=C)C + hydrogen atom, [H]	107.1
C-H	C=C[C](SC=CCC(=O)O)C(=C)C + hydrogen atom, [H]	78.0
C-H	C=CC(S[C]=CCC(=O)O)C(=C)C + hydrogen atom, [H]	104.4
C-H	C=CC(SC=[C]CC(=O)O)C(=C)C + hydrogen atom, [H]	109.0
C-H	C=CC(SC=C[CH]C(=O)O)C(=C)C + hydrogen atom, [H]	78.3
O-H	C=CC(SC=CCC([O])=O)C(=C)C + hydrogen atom, [H]	109.8
C-H	[CH]=C(C)C(C=C)SC=CCC(=O)O + hydrogen atom, [H]	112.0
C-H	[CH2]C(=C)C(C=C)SC=CCC(=O)O + hydrogen atom, [H]	89.0

### C=CC(SC=CCC(=O)O)C(F)(F)F

bond	radicals formed	bond dissociation enthalpy (kcal/mol)
C-C	vinyl radical, [CH]=C + O=C(O)CC=CS[CH]C(F)(F)F	93.1
C-S	C=C[CH]C(F)(F)F + O=C(O)CC=C[S]	50.7
C-S	C=CC([S])C(F)(F)F + [CH]=CCC(=O)O	86.9
C-C	[CH]=CSC(C=C)C(F)(F)F + [CH2]C(=O)O	97.4
C-C	[CH2]C=CSC(C=C)C(F)(F)F + O=[C]O	75.9
C-O	C=CC(SC=CC[C]=O)C(F)(F)F + hydroxyl radical, [OH]	109.4
C-C	C=C[CH]SC=CCC(=O)O + F[C](F)F	77.9
C-F	C=CC(SC=CCC(=O)O)[C](F)F + fluorine atom, [F]	125.7
C-H	[CH]=CC(SC=CCC(=O)O)C(F)(F)F + hydrogen atom, [H]	111.7
C-H	C=[C]C(SC=CCC(=O)O)C(F)(F)F + hydrogen atom, [H]	109.5
C-H	C=C[C](SC=CCC(=O)O)C(F)(F)F + hydrogen atom, [H]	85.8
C-H	C=CC(S[C]=CCC(=O)O)C(F)(F)F + hydrogen atom, [H]	104.1
C-H	C=CC(SC=[C]CC(=O)O)C(F)(F)F + hydrogen atom, [H]	108.0
C-H	C=CC(SC=C[CH]C(=O)O)C(F)(F)F + hydrogen atom, [H]	78.7
O-H	C=CC(SC=CCC([O])=O)C(F)(F)F + hydrogen atom, [H]	109.7

### C=CC(SC=CCCO)C(=O)O

bond	radicals formed	bond dissociation enthalpy (kcal/mol)
C-C	vinyl radical, [CH]=C + O=C(O)[CH]SC=CCCO	86.1
C-S	C=C[CH]C(=O)O + OCCC=C[S]	49.2
C-S	C=CC([S])C(=O)O + [CH]=CCCO	90.1
C-C	[CH]=CSC(C=C)C(=O)O + [CH2]CO	105.1
C-C	[CH2]C=CSC(C=C)C(=O)O + [CH2]O	73.5
C-O	[CH2]CC=CSC(C=C)C(=O)O + hydroxyl radical, [OH]	97.9
C-C	C=C[CH]SC=CCCO + O=[C]O	74.5
C-O	C=CC([C]=O)SC=CCCO + hydroxyl radical, [OH]	111.7
C-H	[CH]=CC(SC=CCCO)C(=O)O + hydrogen atom, [H]	112.1
C-H	C=[C]C(SC=CCCO)C(=O)O + hydrogen atom, [H]	110.7
C-H	C=C[C](SC=CCCO)C(=O)O + hydrogen atom, [H]	81.4
C-H	C=CC(S[C]=CCCO)C(=O)O + hydrogen atom, [H]	103.0
C-H	C=CC(SC=[C]CCO)C(=O)O + hydrogen atom, [H]	109.8
C-H	C=CC(SC=C[CH]CO)C(=O)O + hydrogen atom, [H]	87.6
C-H	C=CC(SC=CC[CH]O)C(=O)O + hydrogen atom, [H]	95.9
O-H	C=CC(SC=CCC[O])C(=O)O + hydrogen atom, [H]	108.2
O-H	C=CC(SC=CCCO)C([O])=O + hydrogen atom, [H]	109.6

### C=CC(SC=CCF)C(=C)C

bond	radicals formed	bond dissociation enthalpy (kcal/mol)
C-C	vinyl radical, [CH]=C + C=C(C)[CH]SC=CCF	82.8
C-S	C=C[CH]C(=C)C + FCC=C[S]	44.4
C-S	C=CC([S])C(=C)C + [CH]=CCF	87.2
C-C	[CH]=CSC(C=C)C(=C)C + [CH2]F	102.5
C-F	[CH2]C=CSC(C=C)C(=C)C + fluorine atom, [F]	94.6
C-C	C=C[CH]SC=CCF + C=[C]C	80.3
C-C	C=[C]C(C=C)SC=CCF + methyl radical, [CH3]	100.6
C-H	[CH]=CC(SC=CCF)C(=C)C + hydrogen atom, [H]	111.8
C-H	C=[C]C(SC=CCF)C(=C)C + hydrogen atom, [H]	106.7
C-H	C=C[C](SC=CCF)C(=C)C + hydrogen atom, [H]	77.3
C-H	C=CC(S[C]=CCF)C(=C)C + hydrogen atom, [H]	103.4
C-H	C=CC(SC=[C]CF)C(=C)C + hydrogen atom, [H]	109.8
C-H	C=CC(SC=C[CH]F)C(=C)C + hydrogen atom, [H]	81.9
C-H	[CH]=C(C)C(C=C)SC=CCF + hydrogen atom, [H]	112.0
C-H	[CH2]C(=C)C(C=C)SC=CCF + hydrogen atom, [H]	89.3

### C=CC(SC=CCF)c1ccccc1

bond	radicals formed	bond dissociation enthalpy (kcal/mol)
C-C	vinyl radical, [CH]=C + FCC=CS[CH]c1ccccc1	84.6
C-S	C=C[CH]c1ccccc1 + FCC=C[S]	46.3
C-S	C=CC([S])c1ccccc1 + [CH]=CCF	87.6
C-C	[CH]=CSC(C=C)c1ccccc1 + [CH2]F	102.4
C-F	[CH2]C=CSC(C=C)c1ccccc1 + fluorine atom, [F]	94.7
C-C	C=C[CH]SC=CCF + phenyl radical, [c]1ccccc1	84.9
C-H	[CH]=CC(SC=CCF)c1ccccc1 + hydrogen atom, [H]	111.9
C-H	C=[C]C(SC=CCF)c1ccccc1 + hydrogen atom, [H]	107.9
C-H	C=C[C](SC=CCF)c1ccccc1 + hydrogen atom, [H]	78.3
C-H	C=CC(S[C]=CCF)c1ccccc1 + hydrogen atom, [H]	104.1
C-H	C=CC(SC=[C]CF)c1ccccc1 + hydrogen atom, [H]	109.8
C-H	C=CC(SC=C[CH]F)c1ccccc1 + hydrogen atom, [H]	82.0
C-H	C=CC(SC=CCF)c1[c]cccc1 + hydrogen atom, [H]	112.7
C-H	C=CC(SC=CCF)c1c[c]ccc1 + hydrogen atom, [H]	112.7
C-H	C=CC(SC=CCF)c1cc[c]cc1 + hydrogen atom, [H]	113.0